Conformers of CC(=O)NCC=S, computed (isolated molecules, atoms numbered as in the SMILES, hydrogens last, ±0.004 eV)

conformer  shape                                                  ΔE (eV)
1          C1-C2-N4-C5 180°; C2-N4-C5-C6 178°; N4-C5-C6-S7 0°     0.000
2          C1-C2-N4-C5 -176°; C2-N4-C5-C6 84°; N4-C5-C6-S7 130°   0.091
3          C1-C2-N4-C5 180°; C2-N4-C5-C6 -88°; N4-C5-C6-S7 -130°  0.091
4          C1-C2-N4-C5 -177°; C2-N4-C5-C6 -65°; N4-C5-C6-S7 169°  0.142
5          C1-C2-N4-C5 0°; C2-N4-C5-C6 -178°; N4-C5-C6-S7 0°      0.179